Calculated conformers (isolated molecules, atoms numbered as in the SMILES, hydrogens last, ±0.1 kcal/mol):

CC#CCCBr:

conformer: shape, energy above the lowest (kcal/mol)
1: C3-C4-C5-Br6 180°, 0.00
2: C3-C4-C5-Br6 66°, 0.89

CCO[C@H](O)c1nc(C=O)nc(C(F)(F)F)n1:

1: C1-C2-O3-C4 -180°; C2-O3-C4-O5 -69°; O3-C4-O5-H24 -75°; O3-C4-C6-N7 91°; N7-C8-C9-O10 2°, 0.00
2: C1-C2-O3-C4 -178°; C2-O3-C4-O5 -69°; O3-C4-O5-H24 -75°; O3-C4-C6-N7 91°; N7-C8-C9-O10 1°, 0.06
3: C1-C2-O3-C4 -179°; C2-O3-C4-O5 -71°; O3-C4-O5-H24 -72°; O3-C4-C6-N7 90°; N7-C8-C9-O10 179°, 0.86
4: C1-C2-O3-C4 -82°; C2-O3-C4-O5 -72°; O3-C4-O5-H24 -72°; O3-C4-C6-N7 -89°; N7-C8-C9-O10 -180°, 1.46

CC(C)(C)Cc1ccc(CCO)cc1:

1: C1-C2-C5-C6 60°; C2-C5-C6-C7 -89°; C8-C9-C10-C11 -81°; C9-C10-C11-O12 -62°; C10-C11-O12-H32 57°, 0.00
2: C1-C2-C5-C6 179°; C2-C5-C6-C7 89°; C8-C9-C10-C11 -82°; C9-C10-C11-O12 -62°; C10-C11-O12-H32 58°, 0.02
3: C1-C2-C5-C6 61°; C2-C5-C6-C7 -90°; C8-C9-C10-C11 -86°; C9-C10-C11-O12 178°; C10-C11-O12-H32 64°, 1.35